## Isomers (computed, gas phase, 298.15 K, ±1.1 kJ/mol)

### C12H15ClF3N3O4

isomer: enthalpy above the lowest of these (kJ/mol)
O=C(C[C@@]1(OC(F)(F)F)N[C@@H](CCO)[C@H](O)[C@H]1Cl)c1ncc[nH]1: 0.0
O=C(C[C@@]1(OC(F)(F)F)N[C@@H](CCO)[C@@H](O)[C@@H]1Cl)c1ncc[nH]1: 0.8
O=C(C[C@@]1(OC(F)(F)F)N[C@@H](CCO)[C@@H](O)[C@H]1Cl)c1ncc[nH]1: 4.7
O=C(C[C@@]1(OC(F)(F)F)N[C@@H](CCO)[C@H](O)[C@@H]1Cl)c1ncc[nH]1: 7.6

### C8H9FO2

O=C(O)/C=C/C=C/C=C/CF: 0.0
O=C(O)/C=C/C=C\C=C\CF: 7.0
O=C(O)/C=C/C=C/C=C\CF: 8.1
O=C(O)/C=C/C=C\C=C/CF: 15.4